**Computed proton affinities (gas phase, 298.15 K, machine-learned potential, ±0.5 kcal/mol)**

**CCOC1COOC1**

| ion formed | atom | proton affinity (kcal/mol) |
| --- | --- | --- |
| CC[OH+]C1COOC1 | O | 191.5 |
| CCOC1CO[OH+]C1 | O | 186.2 |

**NNc1cn[nH]c1**

| ion formed | atom | proton affinity (kcal/mol) |
| --- | --- | --- |
| NNc1c[nH][nH+]c1 | N | 220.1 |
| N[NH2+]c1cn[nH]c1 | N | 210.6 |
| [NH3+]Nc1cn[nH]c1 | N | 210.5 |

**NC1CCCC1CCO**

| ion formed | atom | proton affinity (kcal/mol) |
| --- | --- | --- |
| [NH3+]C1CCCC1CCO | N | 232.5 |